Tautomeric equilibria, computed (isolated molecules, 298.15 K, machine-learned potential, ±0.5 kcal/mol)

tautomer A: tautomer B; ΔH (A to B) (kcal/mol); ΔG (A to B) (kcal/mol); B at equilibrium (%)
- C=CC1CC(=[N+]([O-])O)CO1: C=CC1CC([N+](=O)[O-])CO1; -11.6; -11.3; >99
- CC(=O)NC=C(O)C=CCC=O: CC(=O)NCC(=O)C=CCC=O; -4.6; -5.8; >99
- C=C(O)NC=C(O)C=CC=CO: CC(=O)NCC(=O)C=CCC=O; -35.3; -37.1; >99
- CC(=O)NCC(=O)CC=CC=O: CC(=O)NCC(=O)C=CCC=O; 1.3; 1.2; 12
- CC(O)=NC=C(O)C=CC=CO: CC(=O)NCC(=O)C=CCC=O; -18.3; -19.7; >99
- CS(=O)(=O)c1ccncc1C(=N)O: CS(=O)(=O)c1ccncc1C(N)=O; -12.9; -13.6; >99
- C=CN1CCC(=C(O)OC)C1: C=CN1CCC(C(=O)OC)C1; -27.2; -26.5; >99
- N#Cc1ccc(CC(=C(O)O)c2cccs2)cc1: N#Cc1ccc(CC(C(=O)O)c2cccs2)cc1; -18.9; -19.0; >99
- C=C(O)Cc1cccnc1CO: CC(=O)Cc1cccnc1CO; -10.6; -11.8; >99
- CC(O)=Cc1cccnc1CO: CC(=O)Cc1cccnc1CO; -6.6; -7.7; >99
- C=CCNC(O)C(=N)c1ccc([N+](=O)[O-])cc1: C=CCNC(=O)C(N)c1ccc([N+](=O)[O-])cc1; -22.0; -22.4; >99
- C=CCNC(O)=C(N)c1ccc([N+](=O)[O-])cc1: C=CCNC(=O)C(N)c1ccc([N+](=O)[O-])cc1; -20.5; -20.6; >99
- C=CCN=C(O)C(N)c1ccc([N+](=O)[O-])cc1: C=CCNC(=O)C(N)c1ccc([N+](=O)[O-])cc1; -15.7; -15.5; >99